Calculated isomers (gas phase, 298.15 K)

**C19H21NO4 (±1.4 kJ/mol)**

{"isomer": "O=C[C@]1(CO)CC[C@@H]1CCc1cnc(O)c(Oc2ccccc2)c1", "enthalpy_above_the_lowest_of_these_kj_per_mol": 0.0}
{"isomer": "O=C[C@]1(CO)CC[C@H]1CCc1cnc(O)c(Oc2ccccc2)c1", "enthalpy_above_the_lowest_of_these_kj_per_mol": 6.2}

**C5H4N2O2 (±0.8 kJ/mol)**

{"isomer": "N#C/C=C/C=C/[N+](=O)[O-]", "enthalpy_above_the_lowest_of_these_kj_per_mol": 0.0}
{"isomer": "N#C/C=C\\C=C\\[N+](=O)[O-]", "enthalpy_above_the_lowest_of_these_kj_per_mol": 0.7}
{"isomer": "N#C/C=C\\C=C/[N+](=O)[O-]", "enthalpy_above_the_lowest_of_these_kj_per_mol": 6.2}
{"isomer": "N#C/C=C/C=C\\[N+](=O)[O-]", "enthalpy_above_the_lowest_of_these_kj_per_mol": 9.6}

**C9H7NO3 (±2 kJ/mol)**

{"isomer": "O=C(O)c1c[nH]c2cc(O)ccc12", "enthalpy_above_the_lowest_of_these_kj_per_mol": 0.0}
{"isomer": "O=C(O)c1cc2cccc(O)c2[nH]1", "enthalpy_above_the_lowest_of_these_kj_per_mol": 1.0}
{"isomer": "Nc1cc2ccc(C(=O)O)cc2o1", "enthalpy_above_the_lowest_of_these_kj_per_mol": 25.5}
{"isomer": "O=C(O)c1ccc2c(O)c[nH]c2c1", "enthalpy_above_the_lowest_of_these_kj_per_mol": 28.6}
{"isomer": "Nc1ccc2cc(C(=O)O)oc2c1", "enthalpy_above_the_lowest_of_these_kj_per_mol": 46.8}
{"isomer": "NC(=O)c1ccc2cc(O)oc2c1", "enthalpy_above_the_lowest_of_these_kj_per_mol": 48.5}
{"isomer": "Cc1cc2ccc([N+](=O)[O-])cc2o1", "enthalpy_above_the_lowest_of_these_kj_per_mol": 343.5}
{"isomer": "Cc1ccc2cc([N+](=O)[O-])oc2c1", "enthalpy_above_the_lowest_of_these_kj_per_mol": 383.3}

**C16H25N (±1.1 kJ/mol)**

{"isomer": "CC(C)(C)[C@]1(N)C[C@H]1CCCc1ccccc1", "enthalpy_above_the_lowest_of_these_kj_per_mol": 0.0}
{"isomer": "CC(C)(C)[C@]1(N)C[C@@H]1CCCc1ccccc1", "enthalpy_above_the_lowest_of_these_kj_per_mol": 17.2}

**C12H21N (±1 kJ/mol)**

{"isomer": "C1CC[C@H]2[C@H](C1)CC[C@H]1CCN[C@H]12", "enthalpy_above_the_lowest_of_these_kj_per_mol": 0.0}
{"isomer": "C1CC[C@H]2[C@H](C1)CC[C@H]1CCN[C@@H]12", "enthalpy_above_the_lowest_of_these_kj_per_mol": 0.6}
{"isomer": "C1CC[C@H]2[C@H](C1)CC[C@@H]1CCN[C@@H]12", "enthalpy_above_the_lowest_of_these_kj_per_mol": 1.5}
{"isomer": "C1CC[C@H]2[C@H](C1)CC[C@@H]1CCN[C@H]12", "enthalpy_above_the_lowest_of_these_kj_per_mol": 36.6}

**C8H13NO3S (±1 kJ/mol)**

{"isomer": "C=C[C@@H](C[C@@H](C=C)[N+](=O)[O-])[S@](C)=O", "enthalpy_above_the_lowest_of_these_kj_per_mol": 0.0}
{"isomer": "C=C[C@H](C[C@@H](C=C)[S@@](C)=O)[N+](=O)[O-]", "enthalpy_above_the_lowest_of_these_kj_per_mol": 2.6}
{"isomer": "C=C[C@H](C[C@@H](C=C)[S@](C)=O)[N+](=O)[O-]", "enthalpy_above_the_lowest_of_these_kj_per_mol": 2.9}
{"isomer": "C=C[C@@H](C[C@@H](C=C)[N+](=O)[O-])[S@@](C)=O", "enthalpy_above_the_lowest_of_these_kj_per_mol": 5.4}